# Geometry (calculated, isolated molecules, Å, at the energy minimum)

23
C9H10BNO2
C -1.0427 -0.6542 2.4930
C -0.7727 0.6531 2.0877
H 3.3063 -0.4658 -1.5733
C -0.8349 -0.0466 -0.2290
O 1.5712 2.1676 -1.3699
C -1.1437 -0.9667 3.8889
H 0.7727 0.0055 -3.2746
C -0.6717 0.2525 -1.6937
C -0.6705 0.9484 0.7355
H -1.4032 -0.3273 -2.2580
C 0.7457 -0.0840 -2.1829
H 0.9665 -1.1324 -1.9648
N -1.2214 -1.2215 5.0162
H -0.6454 1.4261 2.8315
H -0.8758 1.3067 -1.8776
O 3.1639 0.4654 -1.4072
H -0.4538 1.9593 0.4201
C -1.1104 -1.3492 0.1930
C -1.2146 -1.6596 1.5397
B 1.8736 0.8626 -1.6188
H -1.4306 -2.6686 1.8592
H 2.3409 2.6570 -1.0697
H -1.2493 -2.1284 -0.5453
SMILES: N#Cc1ccc(CCB(O)O)cc1

33
C13H19P
H 0.8352 0.6732 -5.7458
C -0.1836 0.4003 2.2784
C -0.0207 -0.2159 -0.0814
H 0.5217 2.5535 5.3155
H -1.7413 -1.5543 -4.2011
C 0.9489 -1.6318 1.6245
C 0.6775 -1.3687 0.2882
H 1.5434 1.2404 -4.2276
H -0.1500 -2.1023 -4.7318
H 0.7456 -0.9784 3.6526
C 0.5258 -0.7541 2.6167
C 0.1787 -0.4618 -2.5685
C -0.8251 -1.2450 -4.7020
C 0.7576 1.9258 4.4561
H -1.0671 -0.9741 -5.7300
H 1.2222 1.0050 4.8099
C -0.1669 -0.0743 -3.9736
C 1.0815 0.3877 -4.7230
H -0.9948 -0.3129 5.0391
H 1.4883 -2.5295 1.8945
H -1.0187 0.9485 -1.6121
H 1.0023 -2.0701 -0.4677
C -1.6339 0.5032 4.7006
H 1.4668 2.4617 3.8274
H -0.8773 0.7554 -3.9312
C -0.3250 0.1240 -1.4770
H 0.8942 -1.2744 -2.4685
H -0.9989 1.5431 0.6629
C -0.4483 0.6489 0.9319
H -2.5264 0.0863 4.2366
H 1.8180 -0.4166 -4.7676
P -0.7873 1.6173 3.5080
H -1.9423 1.0899 5.5661
SMILES: CC(C)/C=C/c1cccc(P(C)C)c1

33
C13H19P
C 2.0276 0.9791 1.9741
C 1.3540 0.7459 -2.4123
H 1.4344 1.8856 2.0836
C -0.5465 2.3322 -2.8090
C -0.3512 -0.6701 0.6307
H -3.6505 -1.2630 0.1926
H 2.0175 1.5800 -2.1819
H -0.1460 1.2968 -0.9807
C -1.5544 -0.8667 -0.0484
C -0.2932 -0.6405 2.0260
C -0.0915 1.0871 -2.0501
H 2.2759 -1.8084 1.2154
H 1.7049 -0.1337 -1.8730
C -1.0027 -0.0607 -2.3713
H 3.0233 1.1750 2.3723
H -1.5656 2.6057 -2.5394
H 0.1059 3.1774 -2.5903
C -2.7137 -1.0868 0.7054
H 3.2862 -1.6848 2.6705
H -1.4358 -0.8059 3.8326
H -0.5174 2.1545 -3.8856
P 1.2650 -0.3782 2.9535
C -2.6736 -1.0657 2.0914
H 2.1182 0.7378 0.9141
C -1.6370 -0.8777 -1.5191
C -1.4693 -0.8321 2.7513
H 1.4380 0.5339 -3.4796
H -3.5787 -1.2276 2.6599
H -2.3141 -1.6135 -1.9392
H -1.1855 -0.2147 -3.4316
C 2.2633 -1.7810 2.3059
H 0.5574 -0.5609 0.0535
H 1.8550 -2.7189 2.6789
SMILES: CC(C)/C=C\c1cccc(P(C)C)c1

20
C6H9F3OS
H 0.6861 -0.9084 1.7254
C 0.5973 -1.5005 -0.4009
H -1.0561 0.7455 -1.4378
H 1.7021 -0.4173 -1.8869
C 0.9129 -0.5300 0.7315
C 0.6556 -0.5928 -1.6285
S 1.7515 -2.8816 -0.5789
F -1.2637 2.3116 2.2614
F -2.0298 2.4527 0.2649
F -3.0828 1.2824 1.7402
H -0.4113 -1.8969 -0.2841
O -1.2262 0.4978 0.9736
H 0.5047 1.6130 0.8006
H 0.1656 -1.0263 -2.4970
H 1.4502 -3.4916 0.5726
C -1.8818 1.6121 1.2996
C -0.0070 0.7122 -1.1541
C 0.0869 0.6996 0.3847
H 1.9733 -0.2756 0.6871
H 0.4726 1.5940 -1.5735
SMILES: FC(F)(F)O[C@@H]1CC[C@@H](S)C1

20
C6H9F3OS
S -2.6097 1.7182 -1.1202
H -0.3613 2.2761 -1.0147
H -1.3657 0.7256 1.3995
O 0.5261 -1.4519 0.6584
C -0.6747 1.4266 0.9265
H 1.4516 1.6928 0.7250
H 1.0470 0.5369 1.9955
C 1.0373 -2.5488 0.0975
H 1.8052 -0.2988 -0.4791
C 0.8176 -0.2088 -0.0323
H 0.0810 0.1673 -2.0763
H -0.8160 2.4043 1.3807
H -1.0351 -0.6768 -1.0165
H -3.1306 0.6416 -0.5181
F 0.6831 -2.6917 -1.1881
F 2.3775 -2.5615 0.1182
F 0.6074 -3.6043 0.7660
C 0.7558 0.9035 1.0146
C -0.2879 0.1141 -1.0549
C -0.9088 1.4358 -0.5814
SMILES: FC(F)(F)O[C@@H]1CC[C@H](S)C1

17
C8H7ClS
C 2.3068 -1.6566 0.9900
C 0.5108 -0.7251 -0.4524
H -2.1429 1.3163 -1.3491
H 2.9228 -3.0596 -0.5290
C -2.2318 2.6018 0.9177
C 1.2323 -1.7333 -1.0522
H -2.9894 2.9475 0.2305
H 2.9783 -1.8551 1.8080
C -1.3605 1.6280 0.6281
Cl -2.2403 3.4174 2.4319
C -0.5847 -0.0283 -1.0967
H -0.7702 -0.3884 -2.1018
H 1.0209 -2.0715 -2.0557
H -0.6358 1.3470 1.3787
C 2.2564 -2.2655 -0.2313
S 1.1129 -0.4406 1.1415
C -1.3855 0.9659 -0.6582
SMILES: Cl/C=C/C=C\c1cccs1